# Calculated conformers (gas phase, atoms numbered as in the SMILES, hydrogens last, from a machine-learned potential, ±0.4 kJ/mol)

## CC(=O)N/C=C(\O)Cc1ccc(Cl)cc1

conformer  shape                                                                                                                       ΔE (kJ/mol)
1          C1-C2-N4-C5 -177°; C2-N4-C5-C6 -34°; C5-C6-O7-H21 27°; C5-C6-C8-C9 7°; C6-C8-C9-C10 87°; hydrogen bond O7-H···O3 1.66 Å     0.0
2          C1-C2-N4-C5 177°; C2-N4-C5-C6 32°; C5-C6-O7-H21 -26°; C5-C6-C8-C9 112°; C6-C8-C9-C10 -98°; hydrogen bond O7-H···O3 1.66 Å   2.1
3          C1-C2-N4-C5 -178°; C2-N4-C5-C6 -32°; C5-C6-O7-H21 25°; C5-C6-C8-C9 117°; C6-C8-C9-C10 -97°; hydrogen bond O7-H···O3 1.65 Å  3.2
4          C1-C2-N4-C5 179°; C2-N4-C5-C6 -178°; C5-C6-O7-H21 155°; C5-C6-C8-C9 -125°; C6-C8-C9-C10 -115°                               9.6

## OCc1cc(-c2ccccc2)n[nH]1

conformer  shape                                                   ΔE (kJ/mol)
1          H14-O1-C2-C3 62°; O1-C2-C3-C4 -137°; C4-C5-C6-C7 0°     0.0
2          H14-O1-C2-C3 169°; O1-C2-C3-C4 162°; C4-C5-C6-C7 -4°    2.6
3          H14-O1-C2-C3 179°; O1-C2-C3-C4 179°; C4-C5-C6-C7 -180°  2.8
4          H14-O1-C2-C3 49°; O1-C2-C3-C4 44°; C4-C5-C6-C7 -179°    6.7